**Geometry, calculated (gas phase, Å, at the energy minimum)**

20
C7H10O3
H -3.360 0.730 -1.129
C 1.382 -0.794 -0.897
H -1.615 -0.043 -2.498
O 2.010 0.338 -0.554
C -1.506 0.166 -0.360
H 3.469 1.143 0.578
O 1.695 -1.884 -0.493
H -0.317 -0.023 2.641
H -1.409 1.262 2.069
C 3.034 0.161 0.429
C -0.932 -0.145 -1.666
C -2.769 0.603 -0.236
C -1.130 0.213 1.962
H -3.225 0.835 0.712
C 0.317 -0.554 -1.911
H 0.606 -0.787 -2.927
O -0.644 -0.047 0.661
H 3.783 -0.545 0.078
H 2.600 -0.212 1.353
H -1.991 -0.417 2.187

Structure: C=C(/C=C\C(=O)OC)OC